Computed deprotonation enthalpies (gas phase, 298.15 K, from a machine-learned potential, ±2 kJ/mol)

COC(CO)(CS)OC

ion formed: atom, deprotonation enthalpy (kJ/mol)
COC(CO)(C[S-])OC: S, 1432.5

COC(CS(C)=O)OC

COC([CH-]S(C)=O)OC: C, 1540.5
[CH2-]S(=O)CC(OC)OC: C, 1553.0

COC(C[N+](=O)[O-])OC

COC([CH-][N+](=O)[O-])OC: C, 1465.6

COC(N)(CCN)OC

COC([NH-])(CCN)OC: N, 1576.2
COC(N)(CC[NH-])OC: N, 1612.3

C#CC(=C)C (isopropenylacetylene)

[C-]#CC(=C)C: C, 1565.6

C#CC(C)=C[SiH3]

[C-]#CC(C)=C[SiH3]: C, 1536.4

C#CC=C(C)C(=O)O

C#CC=C(C)C(=O)[O-]: O, 1416.2
[C-]#CC=C(C)C(=O)O: C, 1516.8